**Tautomers, computed (isolated molecules, 298.15 K, from a machine-learned potential, ±1.6 kJ/mol)**

| tautomer A | tautomer B | ΔH (A to B) (kJ/mol) | ΔG (A to B) (kJ/mol) |
| --- | --- | --- | --- |
| CCC=NCOC(C)=O | C=C(O)OCN=CCC | 102.5 | 106.1 |
| O=C(CCl)OCS | OC(=CCl)OCS | 95.5 | 95.5 |
| NCCNC(=O)OCS | NCCN=C(O)OCS | 81.4 | 82.7 |
| CC(=O)SCC1CC1 | C=C(O)SCC1CC1 | 88.9 | 90.8 |